Binding of pairs of molecules (calculated, gas phase, best geometry found, against the relaxed molecules far apart, machine-learned potential, ±0.1 kcal/mol)

{"pair": "methane, C with N-methylacetamide, CNC(C)=O", "interaction_energy_kcal_per_mol": -1.8}
{"pair": "CS[C@@H](C)N=O with hydrogen sulfide, S", "interaction_energy_kcal_per_mol": -3.5}
{"pair": "CC#CCO[SiH3] with acetaldehyde, CC=O", "interaction_energy_kcal_per_mol": -4.8}
{"pair": "C#CCCC#C with pyrrole, c1cc[nH]c1", "interaction_energy_kcal_per_mol": -5.3}
{"pair": "O=C=CCC=O with acetonitrile, CC#N", "interaction_energy_kcal_per_mol": -5.5}
{"pair": "OC[SiH3] with methanol, CO", "interaction_energy_kcal_per_mol": -6.1}
{"pair": "C#CC(C)=O with pyrrole, c1cc[nH]c1", "interaction_energy_kcal_per_mol": -6.2}
{"pair": "Oc1ccno1 with hydrogen chloride, Cl", "interaction_energy_kcal_per_mol": -6.5}
{"pair": "O[C@@H](F)CCF with dimethyl ether, COC", "interaction_energy_kcal_per_mol": -7.0}
{"pair": "hydroxylamine, NO with ethylene glycol, OCCO", "interaction_energy_kcal_per_mol": -8.5}
{"pair": "NC(=O)CC=S with ammonia, N", "interaction_energy_kcal_per_mol": -8.9}
{"pair": "CN(C)C=N with c1cnc[nH]1", "interaction_energy_kcal_per_mol": -10.6}

17
C and CNC(C)=O, interaction energy -1.8 kcal/mol
C -0.9263 2.1911 -0.4175
H -0.8054 1.3880 -1.1394
H -1.2329 3.0994 -0.9281
H -1.6835 1.9160 0.3121
H 0.0168 2.3684 0.0934
C -1.3450 -1.5078 0.6456
N 0.0290 -1.0600 0.7171
C 0.7475 -0.8556 -0.4140
C 2.1379 -0.3031 -0.2239
O 0.2886 -1.0963 -1.5178
H -1.4078 -2.4142 0.0487
H -1.7004 -1.7127 1.6512
H -1.9814 -0.7544 0.1828
H 0.4146 -0.7779 1.5972
H 2.1667 0.7013 -0.6419
H 2.8366 -0.9181 -0.7847
H 2.4450 -0.2641 0.8193

16
CS[C@@H](C)N=O and S, interaction energy -3.5 kcal/mol
C 0.9444 -1.2909 -1.2722
S -0.7273 -0.6663 -1.0388
C -0.3592 1.0068 -0.4845
C -1.6339 1.8153 -0.3945
N 0.1866 0.8075 0.8834
O 1.3907 0.9171 0.9387
H 1.4699 -0.7068 -2.0232
H 0.8379 -2.3167 -1.6163
H 1.4941 -1.2928 -0.3336
H 0.4080 1.4602 -1.1135
H -2.0804 1.9168 -1.3809
H -2.3454 1.3248 0.2674
H -1.4190 2.8070 -0.0003
S 0.4806 -2.5167 2.3929
H -0.1034 -1.3499 2.0953
H 1.4565 -1.9154 3.0801

21
CC#CCO[SiH3] and CC=O, interaction energy -4.8 kcal/mol
C -1.6300 -0.7603 2.2085
C -0.3355 -0.6626 1.5448
C 0.7276 -0.5871 0.9779
C 2.0022 -0.4232 0.2768
O 2.0384 0.7541 -0.5190
Si 1.7348 2.2413 0.1175
H -1.5625 -1.4065 3.0814
H -2.3724 -1.1657 1.5237
H -1.9602 0.2235 2.5366
H 2.1729 -1.2631 -0.3948
H 2.8200 -0.4039 1.0011
H 2.4463 2.3908 1.4037
H 0.2942 2.4645 0.3375
H 2.2396 3.2015 -0.8740
C -1.0414 -0.1330 -2.2220
C -1.4905 -1.3290 -1.4456
O -2.5582 -1.4195 -0.8860
H -0.8769 -0.4233 -3.2610
H -0.0853 0.2165 -1.8301
H -1.7862 0.6556 -2.1693
H -0.7767 -2.1708 -1.4078